Computed interaction energies (isolated molecules, molecules kept rigid in the shapes that they have in contact, zero with the same shapes far apart, ±0.4 kJ/mol)

C=C/C=C/C=O and c1ccoc1, C···C

| distance (Å) | energy (kJ/mol) |
| --- | --- |
| 2.85 | -7.1 |
| 3.05 | -15.0 |
| 3.25 | -16.8 |
| 3.45 | -15.8 |
| 3.65 | -13.8 |
| 3.95 | -10.5 |
| 4.25 | -7.7 |
| 4.75 | -4.5 |
| 5.25 | -2.5 |
| 6.25 | -1.0 |
| 7.25 | -0.5 |
| 9.25 | -0.1 |

O=C=NCBr and CSC, Br···S

| distance (Å) | energy (kJ/mol) |
| --- | --- |
| 3.60 | -19.3 |
| 3.80 | -26.6 |
| 4.00 | -28.4 |
| 4.20 | -27.3 |
| 4.40 | -24.8 |
| 4.70 | -20.3 |
| 5.00 | -16.0 |
| 5.50 | -10.4 |
| 6.00 | -6.6 |
| 7.00 | -2.8 |
| 8.00 | -1.5 |
| 10.00 | -0.5 |

C=C=CC(=C)C and O, C···O

| distance (Å) | energy (kJ/mol) |
| --- | --- |
| 2.89 | -6.0 |
| 3.09 | -12.7 |
| 3.29 | -14.2 |
| 3.49 | -13.4 |
| 3.69 | -11.7 |
| 3.99 | -8.9 |
| 4.29 | -6.6 |
| 4.79 | -4.0 |
| 5.29 | -2.5 |
| 6.29 | -1.1 |
| 7.29 | -0.6 |
| 9.29 | -0.2 |

O=C1CC[C@@H]1O and CC=O, H···O

| distance (Å) | energy (kJ/mol) |
| --- | --- |
| 1.46 | -18.6 |
| 1.66 | -39.1 |
| 1.86 | -43.5 |
| 2.06 | -41.1 |
| 2.26 | -36.4 |
| 2.56 | -28.9 |
| 2.86 | -22.3 |
| 3.36 | -14.5 |
| 3.86 | -9.6 |
| 4.86 | -4.5 |
| 5.86 | -2.4 |
| 7.86 | -0.9 |